Computed bond strengths (isolated molecules, 298.15 K, ±1.9 kJ/mol):

C[SiH2]OCC(C)=O

| bond | radicals formed | bond dissociation enthalpy (kJ/mol) |
| --- | --- | --- |
| O-Si | C[SiH2] + CC(=O)C[O] | 483.8 |
| C-H | [CH2][SiH2]OCC(C)=O + hydrogen atom ([H]) | 423.9 |
| C-H | [CH2]C(=O)CO[SiH2]C + hydrogen atom ([H]) | 404.2 |
| Si-H | C[SiH]OCC(C)=O + hydrogen atom ([H]) | 394.1 |
| C-Si | methyl radical ([CH3]) + CC(=O)CO[SiH2] | 384.2 |
| C-O | C[SiH2][O] + [CH2]C(C)=O | 375.7 |
| C-C | C[SiH2]OC[C]=O + methyl radical ([CH3]) | 357.8 |
| C-H | C[SiH2]O[CH]C(C)=O + hydrogen atom ([H]) | 341.2 |
| C-C | [CH2]O[SiH2]C + acetyl radical (C[C]=O) | 335.6 |

C[Si](C)(C)CO[SiH2]Br

| bond | radicals formed | bond dissociation enthalpy (kJ/mol) |
| --- | --- | --- |
| O-Si | C[Si](C)(C)C[O] + [SiH2]Br | 447.3 |
| C-H | [CH2][Si](C)(C)CO[SiH2]Br + hydrogen atom ([H]) | 422.9 |
| Br-Si | C[Si](C)(C)CO[SiH2] + bromine atom ([Br]) | 413.7 |
| C-Si | methyl radical ([CH3]) + C[Si](C)CO[SiH2]Br | 389.3 |
| C-H | C[Si](C)(C)[CH]O[SiH2]Br + hydrogen atom ([H]) | 387.4 |
| C-O | [CH2][Si](C)(C)C + [O][SiH2]Br | 385.6 |
| Si-H | C[Si](C)(C)CO[SiH]Br + hydrogen atom ([H]) | 384.2 |
| C-Si | C[Si](C)C + [CH2]O[SiH2]Br | 359.0 |

C[Si](C)(C)CO[SiH2]Oc1ccccc1

| bond | radicals formed | bond dissociation enthalpy (kJ/mol) |
| --- | --- | --- |
| C-H | C[Si](C)(C)CO[SiH2]Oc1cc[c]cc1 + hydrogen atom ([H]) | 475.1 |
| C-H | C[Si](C)(C)CO[SiH2]Oc1[c]cccc1 + hydrogen atom ([H]) | 474.3 |
| C-O | C[Si](C)(C)CO[SiH2][O] + phenyl radical ([c]1ccccc1) | 474.1 |
| C-H | C[Si](C)(C)CO[SiH2]Oc1c[c]ccc1 + hydrogen atom ([H]) | 471.0 |
| O-Si | C[Si](C)(C)C[O] + [SiH2]Oc1ccccc1 | 468.1 |
| O-Si | C[Si](C)(C)CO[SiH2] + phenoxy radical ([O]c1ccccc1) | 429.8 |
| C-H | [CH2][Si](C)(C)CO[SiH2]Oc1ccccc1 + hydrogen atom ([H]) | 422.9 |
| Si-H | C[Si](C)(C)CO[SiH]Oc1ccccc1 + hydrogen atom ([H]) | 400.2 |
| C-Si | methyl radical ([CH3]) + C[Si](C)CO[SiH2]Oc1ccccc1 | 388.3 |
| C-H | C[Si](C)(C)[CH]O[SiH2]Oc1ccccc1 + hydrogen atom ([H]) | 385.1 |
| C-O | [CH2][Si](C)(C)C + [O][SiH2]Oc1ccccc1 | 382.3 |
| C-Si | C[Si](C)C + [CH2]O[SiH2]Oc1ccccc1 | 358.6 |

C[Si](C)(C)CO[SiH3]

| bond | radicals formed | bond dissociation enthalpy (kJ/mol) |
| --- | --- | --- |
| O-Si | C[Si](C)(C)C[O] + [SiH3] | 428.6 |
| C-H | [CH2][Si](C)(C)CO[SiH3] + hydrogen atom ([H]) | 422.8 |
| C-Si | methyl radical ([CH3]) + C[Si](C)CO[SiH3] | 388.8 |
| Si-H | C[Si](C)(C)CO[SiH2] + hydrogen atom ([H]) | 387.7 |
| C-H | C[Si](C)(C)[CH]O[SiH3] + hydrogen atom ([H]) | 382.7 |
| C-O | [CH2][Si](C)(C)C + [O][SiH3] | 376.9 |
| C-Si | C[Si](C)C + [CH2]O[SiH3] | 353.8 |